# Electron affinities of radicals (computed, gas phase, 298.15 K, machine-learned potential, ±0.5 kcal/mol)

radical: anion, electron affinity (kcal/mol)
- N#Cn1nnc(CCC[O])c1Br: N#Cn1nnc(CCC[O-])c1Br, 55.9
- N#Cn1nnc([O])n1: N#Cn1nnc([O-])n1, 89.3
- [NH]C#CC(O)c1nnon1: [NH-]C#CC(O)c1nnon1, 61.0
- NC#CC([O])c1nnon1: NC#CC([O-])c1nnon1, 67.1
- [NH]C#CN1CC1: [NH-]C#CN1CC1, 33.2
- [NH]C(=O)C(=NC1(C(F)(F)F)CCCC1)c1cncnn1: [NH-]C(=O)C(=NC1(C(F)(F)F)CCCC1)c1cncnn1, 88.7
- [NH]C(=O)C(=O)C1CCOCC1: [NH-]C(=O)C(=O)C1CCOCC1, 77.0
- NC(=O)C(=O)[C]1CCOCC1: NC(=O)C(=O)[C-]1CCOCC1, 52.1
- [NH]C(=O)C(=O)c1ccccc1NS(=O)(=O)C1CCCCC1: [NH-]C(=O)C(=O)c1ccccc1NS(=O)(=O)C1CCCCC1, 91.7
- NC(=O)C(=O)c1ccccc1[N]S(=O)(=O)C1CCCCC1: NC(=O)C(=O)c1ccccc1[N-]S(=O)(=O)C1CCCCC1, 75.7
- NC(=O)C(=O)c1ccccc1NS(=O)(=O)[C]1CCCCC1: NC(=O)C(=O)c1ccccc1NS(=O)(=O)[C-]1CCCCC1, 52.6
- [NH]C(=O)C(CCO)Oc1nnno1: [NH-]C(=O)C(CCO)Oc1nnno1, 86.5
- NC(=O)[C](CCO)Oc1nnno1: NC(=O)[C-](CCO)Oc1nnno1, 58.8